**Reaction enthalpies from bond strengths (calculated, isolated molecules, 298.15 K, bond dissociation enthalpies in kJ/mol, ±2 kJ/mol)**

C=CCOC=CC(=O)O + S (hydrogen sulfide) -> C=CS + COC=CC(=O)O: ΔH 19.9 kJ/mol
  broken: C-C in C=CCOC=CC(=O)O 416.5, S-H in S (hydrogen sulfide) 380.5
  formed: C-S in C=CS 360.7, C-H in COC=CC(=O)O 416.4